Isomers (computed, isolated molecules, 298.15 K):

C6H11NO4 (±0.5 kcal/mol)

{"isomer": "COCN(C=O)CCC(=O)O", "delta_h_relative_to_the_lowest_isomer_listed_kcal_per_mol": 0.0}
{"isomer": "COCCN(C=O)CC(=O)O", "delta_h_relative_to_the_lowest_isomer_listed_kcal_per_mol": 3.7}
{"isomer": "COCN(C=O)CC(=O)OC", "delta_h_relative_to_the_lowest_isomer_listed_kcal_per_mol": 12.8}

C8H14N2O (±0.2 kcal/mol)

{"isomer": "C=CO/N=C\\[C@H]1CCCNC1", "delta_h_relative_to_the_lowest_isomer_listed_kcal_per_mol": 0.0}
{"isomer": "C=CO/N=C/[C@H]1CCCNC1", "delta_h_relative_to_the_lowest_isomer_listed_kcal_per_mol": 0.0}

C10H11FN6O5S2 (±0.3 kcal/mol)

{"isomer": "CCO[C@H](C(N)=O)c1c(/N=N/c2ncc(S(N)(=O)=O)o2)nsc1F", "delta_h_relative_to_the_lowest_isomer_listed_kcal_per_mol": 0.0}
{"isomer": "CCO[C@H](C(N)=O)c1c(/N=N\\c2ncc(S(N)(=O)=O)o2)nsc1F", "delta_h_relative_to_the_lowest_isomer_listed_kcal_per_mol": 5.4}

C17H29N3O2 (±0.3 kcal/mol)

{"isomer": "CC(=O)N[C@H]1C[C@H](N)NCC[C@@H]2CC[C@@]21C(=O)C1CCCC1", "delta_h_relative_to_the_lowest_isomer_listed_kcal_per_mol": 0.0}
{"isomer": "CC(=O)N[C@H]1C[C@H](N)NCC[C@H]2CC[C@@]21C(=O)C1CCCC1", "delta_h_relative_to_the_lowest_isomer_listed_kcal_per_mol": 3.2}
{"isomer": "CC(=O)N[C@H]1C[C@H](N)NCC[C@@H]2CC[C@]21C(=O)C1CCCC1", "delta_h_relative_to_the_lowest_isomer_listed_kcal_per_mol": 4.1}
{"isomer": "CC(=O)N[C@H]1C[C@H](N)NCC[C@H]2CC[C@]21C(=O)C1CCCC1", "delta_h_relative_to_the_lowest_isomer_listed_kcal_per_mol": 6.3}